Calculated geometry (gas phase, Å, at the energy minimum)

CCO[C@H]1CCN[C@H]2NCCC[C@@H]21, C10H20N2O:

Rotational constants (GHz): 1.216, 0.544, 0.394

33
CCO[C@H]1CCN[C@H]2NCCC[C@@H]21
C 3.6180 -2.0752 0.7879
C 2.3157 -2.0670 0.0247
O 1.5049 -1.0377 0.5552
C 0.2732 -0.8692 -0.1241
C -0.7352 -1.9582 0.2224
C -2.0798 -1.6585 -0.4224
N -2.5521 -0.3500 0.0121
C -1.6479 0.7036 -0.3995
N -2.2601 1.9767 -0.0656
C -1.3837 3.0966 -0.4015
C 0.0080 2.9840 0.2151
C 0.6458 1.6438 -0.1366
C -0.2795 0.4956 0.2510
H 3.4344 -2.2642 1.8438
H 4.2765 -2.8533 0.4044
H 4.1194 -1.1140 0.6921
H 1.8180 -3.0376 0.1144
H 2.4912 -1.8811 -1.0419
H 0.4610 -0.8838 -1.2101
H -0.3813 -2.9345 -0.1108
H -0.8479 -1.9874 1.3075
H -2.8131 -2.4084 -0.1295
H -1.9713 -1.7123 -1.5172
H -3.4636 -0.1510 -0.3815
H -1.4983 0.7102 -1.4954
H -2.4443 1.9739 0.9328
H -1.8746 4.0188 -0.0922
H -1.2967 3.1289 -1.4912
H -0.0774 3.0699 1.3023
H 0.6355 3.8105 -0.1240
H 0.8312 1.6020 -1.2160
H 1.6085 1.5241 0.3576
H -0.4345 0.5048 1.3361

CCO[C@H]1CCN[C@@H]2NCCC[C@H]21, C10H20N2O:

Rotational constants (GHz): 1.141, 0.596, 0.461

33
CCO[C@H]1CCN[C@@H]2NCCC[C@H]21
C -3.4395 -1.5156 -0.6360
C -2.7936 -0.1572 -0.7620
O -1.4629 -0.2612 -0.3001
C -0.7155 0.9420 -0.4328
C -1.0218 1.9116 0.7051
C -0.5358 1.3452 2.0293
N 0.8998 1.0893 1.9405
C 1.1925 0.0725 0.9429
N 2.6244 -0.1793 0.9243
C 2.9688 -1.2349 -0.0239
C 2.6160 -0.7782 -1.4300
C 1.1340 -0.4295 -1.5085
C 0.7646 0.5806 -0.4296
H -4.4645 -1.4837 -1.0026
H -3.4525 -1.8333 0.4050
H -2.8844 -2.2520 -1.2138
H -3.3510 0.5836 -0.1791
H -2.7930 0.1778 -1.8060
H -0.9650 1.4040 -1.3974
H -0.5095 2.8552 0.5093
H -2.0920 2.1166 0.7535
H -0.7069 2.0631 2.8304
H -1.1092 0.4367 2.2594
H 1.2429 0.7790 2.8418
H 0.6293 -0.8597 1.1481
H 2.9273 -0.4458 1.8536
H 2.4346 -2.1743 0.1891
H 4.0367 -1.4336 0.0598
H 2.8627 -1.5631 -2.1465
H 3.2190 0.0989 -1.6727
H 0.5361 -1.3324 -1.3686
H 0.8811 -0.0278 -2.4924
H 1.3273 1.5053 -0.5901

C[S@](=O)[C@H]1CC[C@H]1[Si](C)(C)C, C8H18OSSi:

Rotational constants (GHz): 1.307, 0.623, 0.525

29
C[S@](=O)[C@H]1CC[C@H]1[Si](C)(C)C
C -0.7272 -1.1987 -3.4802
S 0.1774 -0.1783 -2.3113
O 1.2199 -1.0586 -1.7182
C -1.1542 -0.0464 -1.1070
C -1.5827 -1.3123 -0.3458
C -1.8031 -0.4186 0.8929
C -0.8703 0.6533 0.2476
Si 0.8387 0.7186 1.0631
C 0.5083 1.6501 2.6556
C 1.5112 -0.9684 1.4860
C 2.0509 1.6940 0.0320
H -1.5762 -0.6416 -3.8726
H -1.0492 -2.1066 -2.9739
H -0.0374 -1.4431 -4.2833
H -1.9854 0.4312 -1.6318
H -0.7247 -1.9711 -0.2141
H -2.4297 -1.8735 -0.7326
H -1.5078 -0.8315 1.8564
H -2.8336 -0.0709 0.9565
H -1.2548 1.6755 0.2894
H 1.4203 1.7351 3.2488
H 0.1459 2.6600 2.4569
H -0.2375 1.1421 3.2697
H 1.7343 -1.5297 0.5805
H 0.8095 -1.5424 2.0936
H 2.4312 -0.8619 2.0641
H 2.9404 1.9265 0.6208
H 1.6201 2.6401 -0.3003
H 2.3656 1.1271 -0.8432

C[S@](=O)[C@@H]1CC[C@H]1[Si](C)(C)C, C8H18OSSi:

Rotational constants (GHz): 1.305, 0.544, 0.478

29
C[S@](=O)[C@@H]1CC[C@H]1[Si](C)(C)C
C 0.5549 2.3283 -2.1700
S 0.8567 0.6819 -2.8223
O -0.4045 0.2523 -3.4779
C 0.9418 -0.1573 -1.2259
C 1.0282 -1.6884 -1.4099
C -0.4514 -1.8095 -0.9861
C -0.4348 -0.3219 -0.5264
Si -0.4164 -0.0350 1.3232
C 0.9701 -1.0246 2.0968
C -2.0527 -0.5829 2.0358
C -0.1447 1.7860 1.6527
H -0.3221 2.3044 -1.5257
H 0.3722 2.9735 -3.0253
H 1.4340 2.6689 -1.6249
H 1.7578 0.3221 -0.6791
H 1.2716 -2.0320 -2.4142
H 1.7193 -2.1400 -0.7010
H -1.1112 -1.9617 -1.8359
H -0.6665 -2.5562 -0.2218
H -1.2254 0.2736 -0.9909
H 0.9830 -0.8808 3.1785
H 1.9461 -0.7211 1.7141
H 0.8536 -2.0930 1.9083
H -2.2256 -1.6435 1.8471
H -2.0843 -0.4282 3.1154
H -2.8809 -0.0276 1.5936
H -0.1175 1.9916 2.7239
H 0.7973 2.1362 1.2265
H -0.9489 2.3849 1.2211